**Heats of reaction, calculated (gas phase, 298.15 K, ±0.03 eV)**

reaction: type, ΔH (eV), Gibbs energy of reaction (eV), log10 K
CC(=O)C1CCCC1N + ClCl -> CC(=O)C1C(N)CCC1Cl + Cl: chlorination of a saturated carbon, -1.369, -1.338, 22.6